# Conformers of O/N=C/C(=N/O)c1cccc(C(F)(F)F)c1 (calculated, isolated molecules, atoms numbered as in the SMILES, hydrogens last, ±0.4 kJ/mol)

conformer: shape | energy above the lowest (kJ/mol)
1: H17-O1-N2-C3 180°; N2-C3-C4-N5 177°; C4-N5-O6-H19 -177°; C3-C4-C7-C8 126°; C10-C11-C12-F13 153° | 0.00
2: H17-O1-N2-C3 -180°; N2-C3-C4-N5 -177°; C4-N5-O6-H19 177°; C3-C4-C7-C8 -126°; C10-C11-C12-F13 -163° | 0.01
3: H17-O1-N2-C3 -179°; N2-C3-C4-N5 -177°; C4-N5-O6-H19 178°; C3-C4-C7-C8 55°; C10-C11-C12-F13 80° | 0.26
4: H17-O1-N2-C3 179°; N2-C3-C4-N5 177°; C4-N5-O6-H19 -179°; C3-C4-C7-C8 -55°; C10-C11-C12-F13 143° | 0.28
5: H17-O1-N2-C3 179°; N2-C3-C4-N5 177°; C4-N5-O6-H19 -178°; C3-C4-C7-C8 -54°; C10-C11-C12-F13 -125° | 0.37